Computed bond lengths and angles (gas phase, atoms numbered as in the SMILES, hydrogens last)

**O/C(=C/c1cccs1)COc1ccccc1**

| bond | length (Å) |
| --- | --- |
| O1-C2 | 1.360 |
| C2=C3 | 1.340 |
| C3-C4 | 1.457 |
| C4:C5 | 1.374 |
| C5:C6 | 1.421 |
| C6:C7 | 1.365 |
| C7:S8 | 1.711 |
| C2-C9 | 1.502 |
| C9-O10 | 1.423 |
| O10-C11 | 1.375 |
| C11:C12 | 1.391 |
| C12:C13 | 1.395 |
| C13:C14 | 1.387 |
| C14:C15 | 1.393 |
| C15:C16 | 1.385 |
| S8:C4 | 1.728 |
| C16:C11 | 1.394 |

| angle | value (degrees) |
| --- | --- |
| O1-C2-C3 | 119.6 |
| O1-C2-C9 | 114.3 |
| C3-C2-C9 | 126.2 |
| C2-C3-C4 | 124.3 |
| C3-C4-C5 | 130.3 |
| C3-C4-S8 | 119.6 |
| C5-C4-S8 | 110.2 |
| C4-C5-C6 | 113.3 |
| C5-C6-C7 | 112.5 |
| C6-C7-S8 | 111.5 |
| C7-S8-C4 | 92.6 |
| C2-C9-O10 | 110.3 |
| C9-O10-C11 | 117.2 |
| O10-C11-C12 | 124.4 |

**CC(=O)C1CCN(C(C)C)CC1**

| bond | length (Å) |
| --- | --- |
| C1-C2 | 1.510 |
| C2=O3 | 1.212 |
| C2-C4 | 1.517 |
| C4-C5 | 1.520 |
| C5-C6 | 1.520 |
| C6-N7 | 1.455 |
| N7-C8 | 1.468 |
| C8-C9 | 1.529 |
| C8-C10 | 1.522 |
| N7-C11 | 1.453 |
| C11-C12 | 1.521 |
| C12-C4 | 1.532 |

| angle | value (degrees) |
| --- | --- |
| C1-C2-O3 | 121.1 |
| C1-C2-C4 | 117.1 |
| O3-C2-C4 | 121.8 |
| C2-C4-C5 | 112.2 |
| C2-C4-C12 | 111.5 |
| C5-C4-C12 | 109.9 |
| C4-C5-C6 | 110.6 |
| C5-C6-N7 | 110.5 |
| C6-N7-C8 | 112.8 |
| C6-N7-C11 | 110.1 |
| C8-N7-C11 | 114.3 |
| N7-C8-C9 | 114.8 |
| N7-C8-C10 | 110.7 |
| C9-C8-C10 | 110.7 |